Bond dissociation enthalpy by substituent (computed, isolated molecules, 298.15 K, from a machine-learned potential, ±2 kJ/mol)

substituent: molecule, product, bond dissociation enthalpy (kJ/mol)
ethyl: CCc1cc2ccc(CN)cc2o1, CCc1cc2[c]cc(CN)cc2o1 + [H], 473
dimethylamino: CN(C)c1cc2ccc(CN)cc2o1, CN(C)c1cc2[c]cc(CN)cc2o1 + [H], 473
aminomethyl: NCc1ccc2cc(CN)oc2c1, NCc1c[c]c2cc(CN)oc2c1 + [H], 474
methylthio: CSc1cc2ccc(CN)cc2o1, CSc1cc2[c]cc(CN)cc2o1 + [H], 474
fluoro: NCc1ccc2cc(F)oc2c1, NCc1c[c]c2cc(F)oc2c1 + [H], 474
ethynyl: C#Cc1cc2ccc(CN)cc2o1, C#Cc1cc2[c]cc(CN)cc2o1 + [H], 475
hydroxy: NCc1ccc2cc(O)oc2c1, NCc1c[c]c2cc(O)oc2c1 + [H], 475
mercapto: NCc1ccc2cc(S)oc2c1, NCc1c[c]c2cc(S)oc2c1 + [H], 475
acetoxy: CC(=O)Oc1cc2ccc(CN)cc2o1, CC(=O)Oc1cc2[c]cc(CN)cc2o1 + [H], 475
carbamoyl: NCc1ccc2cc(C(N)=O)oc2c1, NCc1c[c]c2cc(C(N)=O)oc2c1 + [H], 475
cyano: N#Cc1cc2ccc(CN)cc2o1, N#Cc1cc2[c]cc(CN)cc2o1 + [H], 476
methylsulfonyl: CS(=O)(=O)c1cc2ccc(CN)cc2o1, CS(=O)(=O)c1cc2[c]cc(CN)cc2o1 + [H], 476